Isomers, calculated (gas phase, 298.15 K)

**C11H25NO2Si (±0.011 eV)**

| isomer | relative enthalpy (eV) |
| --- | --- |
| C[C@@H](O[C@]1(CO)CCCNC1)[Si](C)(C)C | 0.000 |
| C[C@@H](O[C@@]1(CO)CCCNC1)[Si](C)(C)C | 0.030 |

**C9H8O3S (±0.02 eV)**

| isomer | relative enthalpy (eV) |
| --- | --- |
| O=C(S)CC(=O)Oc1ccccc1 | 0.000 |
| O=C(O)CC(=O)/C=C/c1cccs1 | 0.212 |
| CC(=O)C(=O)CC(=O)c1cccs1 | 0.589 |
| O=C/C(O)=C/C(=O)Cc1cccs1 | 0.896 |
| CC(=O)OC(=C=O)Cc1cccs1 | 1.449 |
| C[S@@](=O)C(=O)C(=O)c1ccccc1 | 1.571 |
| O=C(CC(=O)[C@@H]1CO1)c1cccs1 | 1.742 |
| C#CCOC(=O)OCc1cccs1 | 2.121 |

**C10H11FO2 (±0.01 eV)**

| isomer | relative enthalpy (eV) |
| --- | --- |
| COCO/C=C\c1ccc(F)cc1 | 0.000 |
| COCO/C=C/c1ccc(F)cc1 | 0.044 |

**C5H12NO6P (±0.02 eV)**

| isomer | relative enthalpy (eV) |
| --- | --- |
| COP(=O)(OC)O[C@@H](C)C[N+](=O)[O-] | 0.000 |
| COP(=O)(C[C@@H](O)C[N+](=O)[O-])OC | 0.648 |

**C17H28N2S (±0.04 eV)**

| isomer | relative enthalpy (eV) |
| --- | --- |
| Cc1cc(C(C)(C)C)nc(S[C@@H]2CCC[C@@H]2C(C)C)n1 | 0.000 |
| C(=N/C1CCCC1)/[C@@H]1CCC[C@@H]2CC[C@@H]3NCS[C@H]3[C@@H]21 | 1.144 |
| c1ncc(S[C@@H]2CCCCC[C@H]3CCCCCC[C@H]32)[nH]1 | 1.207 |

**C8H16N2O2S (±0.01 eV)**

| isomer | relative enthalpy (eV) |
| --- | --- |
| CC(C)[C@@]1(N)C[C@H](C(=O)O)NCS1 | 0.000 |
| CC(C)[C@@]1(N)C[C@@H](C(=O)O)NCS1 | 0.056 |

**C18H30N2O2 (±0.014 eV)**

| isomer | relative enthalpy (eV) |
| --- | --- |
| CC(=O)[C@@H]1CC[C@@H]2[C@@H]1CNC[C@@H]2O[C@@H]1CC[C@H]2NCCC[C@H]21 | 0.000 |
| CC(=O)[C@@H]1CC[C@@H]2[C@@H]1CNC[C@@H]2O[C@@H]1CC[C@@H]2NCCC[C@@H]21 | 0.048 |
| CC(=O)[C@@H]1CC[C@@H]2[C@@H]1CNC[C@@H]2O[C@H]1CC[C@@H]2NCCC[C@@H]21 | 0.204 |
| CC(=O)[C@@H]1CC[C@@H]2[C@@H]1CNC[C@H]2O[C@@H]1CC[C@H]2NCCC[C@@H]21 | 0.229 |

**C10H20N4Si (±0.011 eV)**

| isomer | relative enthalpy (eV) |
| --- | --- |
| CN[C@@H]1c2c[nH]nc2N([Si](C)(C)C)[C@H]1C | 0.000 |
| CN[C@@H]1c2c[nH]nc2N([Si](C)(C)C)[C@@H]1C | 0.101 |